Conformers, computed (isolated molecules, atoms numbered as in the SMILES, hydrogens last, ±0.4 kJ/mol):

**O=C(/C=C/[C@@H](O)CCl)Oc1ccccc1**

conformer  shape                                                                                      energy above the lowest (kJ/mol)
1          O1-C2-C3-C4 1°; C3-C4-C5-O6 -2°; C4-C5-O6-H19 176°; C4-C5-C7-Cl8 177°; O1-C2-O9-C10 -1°    0.0
2          O1-C2-C3-C4 0°; C3-C4-C5-O6 4°; C4-C5-O6-H19 73°; C4-C5-C7-Cl8 -67°; O1-C2-O9-C10 1°       2.1
3          O1-C2-C3-C4 -178°; C3-C4-C5-O6 -4°; C4-C5-O6-H19 175°; C4-C5-C7-Cl8 177°; O1-C2-O9-C10 2°  2.5
4          O1-C2-C3-C4 -3°; C3-C4-C5-O6 4°; C4-C5-O6-H19 73°; C4-C5-C7-Cl8 -67°; O1-C2-O9-C10 -1°     2.6
5          O1-C2-C3-C4 179°; C3-C4-C5-O6 4°; C4-C5-O6-H19 71°; C4-C5-C7-Cl8 -66°; O1-C2-O9-C10 1°     5.0

**O=C(/C=C\[C@@H](O)CCl)Oc1ccccc1**

conformer  shape                                                                                                                    energy above the lowest (kJ/mol)
1          O1-C2-C3-C4 10°; C3-C4-C5-O6 158°; C4-C5-O6-H19 175°; C4-C5-C7-Cl8 -177°; O1-C2-O9-C10 0°                                0.0
2          O1-C2-C3-C4 -13°; C3-C4-C5-O6 68°; C4-C5-O6-H19 -72°; C4-C5-C7-Cl8 61°; O1-C2-O9-C10 0°; hydrogen bond O6-H···O1 1.95 Å  0.2
3          O1-C2-C3-C4 -14°; C3-C4-C5-O6 69°; C4-C5-O6-H19 -72°; C4-C5-C7-Cl8 61°; O1-C2-O9-C10 2°; hydrogen bond O6-H···O1 1.97 Å  0.3
4          O1-C2-C3-C4 11°; C3-C4-C5-O6 152°; C4-C5-O6-H19 76°; C4-C5-C7-Cl8 -63°; O1-C2-O9-C10 -1°                                 2.1
5          O1-C2-C3-C4 9°; C3-C4-C5-O6 152°; C4-C5-O6-H19 76°; C4-C5-C7-Cl8 -64°; O1-C2-O9-C10 -2°                                  2.1

**CC(C)(C)CC(=O)C(=O)O**

conformer  shape                                                                                                  energy above the lowest (kJ/mol)
1          C1-C2-C5-C6 -67°; C2-C5-C6-O7 83°; C5-C6-C8-O9 -4°; C6-C8-O10-H22 1°; hydrogen bond O10-H···O7 1.99 Å  0.0
2          C1-C2-C5-C6 180°; C2-C5-C6-O7 0°; C5-C6-C8-O9 0°; C6-C8-O10-H22 0°; hydrogen bond O10-H···O7 2.00 Å    1.6
3          C1-C2-C5-C6 55°; C2-C5-C6-O7 86°; C5-C6-C8-O9 -16°; C6-C8-O10-H22 179°                                 12.4
4          C1-C2-C5-C6 -61°; C2-C5-C6-O7 0°; C5-C6-C8-O9 0°; C6-C8-O10-H22 -180°                                  13.7

**O=S(=O)(Nc1nnno1)[C@@H]1C[C@@H]2CCC[C@H]2O1**

conformer  shape                                                   energy above the lowest (kJ/mol)
1          O1-S2-N4-C5 175°; S2-N4-C5-N6 0°; O1-S2-C10-C11 65°     0.0
2          O1-S2-N4-C5 48°; S2-N4-C5-N6 152°; O1-S2-C10-C11 54°    0.9
3          O1-S2-N4-C5 179°; S2-N4-C5-N6 -173°; O1-S2-C10-C11 64°  1.7

**O=S(=O)(Nc1nnno1)[C@@H]1C[C@H]2CCC[C@@H]2O1**

conformer  shape                                                   energy above the lowest (kJ/mol)
1          O1-S2-N4-C5 -57°; S2-N4-C5-N6 4°; O1-S2-C10-C11 -78°    0.0
2          O1-S2-N4-C5 47°; S2-N4-C5-N6 153°; O1-S2-C10-C11 47°    0.4
3          O1-S2-N4-C5 177°; S2-N4-C5-N6 -168°; O1-S2-C10-C11 57°  1.5

**C=C(C)CC(=N)OCC(C)=O**

conformer  shape                                                                                         energy above the lowest (kJ/mol)
1          C1-C2-C4-C5 -104°; C2-C4-C5-N6 23°; C4-C5-O7-C8 -171°; C5-O7-C8-C9 69°; O7-C8-C9-C10 -164°    0.0
2          C1-C2-C4-C5 104°; C2-C4-C5-N6 -25°; C4-C5-O7-C8 173°; C5-O7-C8-C9 79°; O7-C8-C9-C10 10°       1.3
3          C1-C2-C4-C5 -104°; C2-C4-C5-N6 23°; C4-C5-O7-C8 180°; C5-O7-C8-C9 79°; O7-C8-C9-C10 7°        1.5
4          C1-C2-C4-C5 -124°; C2-C4-C5-N6 -122°; C4-C5-O7-C8 -178°; C5-O7-C8-C9 69°; O7-C8-C9-C10 -159°  1.8
5          C1-C2-C4-C5 123°; C2-C4-C5-N6 119°; C4-C5-O7-C8 -175°; C5-O7-C8-C9 70°; O7-C8-C9-C10 -163°    5.6